Calculated forces (±0.9 kJ/mol/Å), one bond to hydrogen stretched or pressed. Atoms in the order of the SMILES, hydrogens last

| molecule | bond | relaxed length (Å) | length (Å) | force on H, away from its neighbour (kJ/mol/Å) | energy above the relaxed shape (kJ/mol) |
| --- | --- | --- | --- | --- | --- |
| CO[C@H]1O[C@H]1c1ccc(F)cc1 | C12–H21 | 1.082 | 0.952 | 639.6 | 36.5 |
| CC(=O)C[C@H](O)/C=C\C(=O)C#N | C7–H20 | 1.084 | 0.954 | 639.9 | 36.7 |
| C#CC/C=C(\[SiH3])C1CC1 | Si6–H16 | 1.476 | 1.771 | -275.4 | 50.5 |
| CC(=O)NC(=N)CC(F)F | N4–H14 | 1.005 | 1.206 | -485.1 | 60.1 |
| C=CC/C(C=O)=N/C | C3–H12 | 1.092 | 1.202 | -251.5 | 15.3 |
| O=CN(Cc1ccc(Cl)cc1)CC(F)F | C7–H20 | 1.079 | 1.295 | -408.4 | 53.5 |